Conformers (calculated, gas phase, atoms numbered as in the SMILES, hydrogens last, ±0.1 kcal/mol)

NC(=O)CC=C=Cc1ccc(F)cc1

conformer	shape	energy above the lowest (kcal/mol)
1	H15-N1-C2-O3 6°; N1-C2-C4-C5 -153°; C2-C4-C5-C6 -103°; C6-C7-C8-C9 -6°	0.00
2	H15-N1-C2-O3 -9°; N1-C2-C4-C5 -81°; C2-C4-C5-C6 104°; C6-C7-C8-C9 -6°	0.02
3	H15-N1-C2-O3 8°; N1-C2-C4-C5 85°; C2-C4-C5-C6 -107°; C6-C7-C8-C9 -177°	0.04
4	H15-N1-C2-O3 -171°; N1-C2-C4-C5 -113°; C2-C4-C5-C6 121°; C6-C7-C8-C9 -178°	0.42

CN(C)c1[nH]c(C(C)(C)C)cc1/C=N/c1nc[nH]n1

conformer	shape	energy above the lowest (kcal/mol)
1	C1-N2-C4-N5 -116°; N5-C6-C7-C8 -180°; C11-C12-C13-N14 -180°; C13-N14-C15-N16 0°	0.00
2	C1-N2-C4-N5 -115°; N5-C6-C7-C8 -61°; C11-C12-C13-N14 1°; C13-N14-C15-N16 3°	0.98
3	C1-N2-C4-N5 -20°; N5-C6-C7-C8 180°; C11-C12-C13-N14 -4°; C13-N14-C15-N16 11°	1.50

Cc1ccccc1/N=N/[C@H]1Cc2nccnc2CCN1

conformer	shape	energy above the lowest (kcal/mol)
1	C6-C7-N8-N9 18°; N8-N9-C10-C11 -143°	0.00
2	C6-C7-N8-N9 -19°; N8-N9-C10-C11 -97°	1.00
3	C6-C7-N8-N9 -25°; N8-N9-C10-C11 99°	1.05
4	C6-C7-N8-N9 14°; N8-N9-C10-C11 -97°	1.09
5	C6-C7-N8-N9 16°; N8-N9-C10-C11 167°	1.09

O=[N+]([O-])[C@H]1O[C@H](F)C[C@@H]1C(F)(F)[N+](=O)[O-]

conformer	shape	energy above the lowest (kcal/mol)
1	O1-N2-C4-O5 153°; C8-C9-C10-F11 177°; C9-C10-N13-O14 -123°	0.00
2	O1-N2-C4-O5 158°; C8-C9-C10-F11 -65°; C9-C10-N13-O14 -78°	0.16
3	O1-N2-C4-O5 -32°; C8-C9-C10-F11 62°; C9-C10-N13-O14 105°	0.25
4	O1-N2-C4-O5 118°; C8-C9-C10-F11 56°; C9-C10-N13-O14 -177°	1.22

O=[N+]([O-])[C@H]1O[C@@H](F)C[C@@H]1C(F)(F)[N+](=O)[O-]

conformer	shape	energy above the lowest (kcal/mol)
1	O1-N2-C4-O5 -168°; C8-C9-C10-F11 60°; C9-C10-N13-O14 -87°	0.00
2	O1-N2-C4-O5 -111°; C8-C9-C10-F11 178°; C9-C10-N13-O14 -97°	1.49
3	O1-N2-C4-O5 -61°; C8-C9-C10-F11 -179°; C9-C10-N13-O14 -101°	1.63
4	O1-N2-C4-O5 103°; C8-C9-C10-F11 73°; C9-C10-N13-O14 -69°	1.97

C#CC[C@H]1C(=O)NC(=O)[C@H]1c1ccc(C#N)cc1

conformer	shape	energy above the lowest (kcal/mol)
1	C2-C3-C4-C5 171°; C8-C10-C11-C12 -133°	0.00
2	C2-C3-C4-C5 -56°; C8-C10-C11-C12 19°	0.08
3	C2-C3-C4-C5 169°; C8-C10-C11-C12 40°	1.18
4	C2-C3-C4-C5 66°; C8-C10-C11-C12 -159°	2.72
5	C2-C3-C4-C5 77°; C8-C10-C11-C12 -129°	2.89